# Bond strengths, computed (isolated molecules, 298.15 K, some bonds left out, ±0.02 eV)

## CCOC1(C(=O)Oc2ccc[nH]2)C(NO)C1[Si](C)(C)C

bond: radicals formed, bond dissociation enthalpy (eV)
- C-H: CCOC1(C(=O)Oc2cc[c][nH]2)C(NO)C1[Si](C)(C)C + hydrogen atom ([H]), 5.206
- C-H: CCOC1(C(=O)Oc2c[c]c[nH]2)C(NO)C1[Si](C)(C)C + hydrogen atom ([H]), 5.183
- C-H: CCOC1(C(=O)Oc2[c]cc[nH]2)C(NO)C1[Si](C)(C)C + hydrogen atom ([H]), 5.125
- C-H: [CH2]COC1(C(=O)Oc2ccc[nH]2)C(NO)C1[Si](C)(C)C + hydrogen atom ([H]), 4.460
- C-O: CCOC1(C([O])=O)C(NO)C1[Si](C)(C)C + [c]1ccc[nH]1, 4.459
- C-Si: CCOC1(C(=O)Oc2ccc[nH]2)[CH]C1NO + C[Si](C)C, 4.450
- C-H: CCOC1(C(=O)Oc2ccc[nH]2)[C](NO)C1[Si](C)(C)C + hydrogen atom ([H]), 4.411
- C-H: [CH2][Si](C)(C)C1C(NO)C1(OCC)C(=O)Oc1ccc[nH]1 + hydrogen atom ([H]), 4.400
- C-H: CCOC1(C(=O)Oc2ccc[nH]2)[C]([Si](C)(C)C)C1NO + hydrogen atom ([H]), 4.399
- C-C: CCO[C]1C(NO)C1[Si](C)(C)C + O=[C]Oc1ccc[nH]1, 4.255
- C-H: C[CH]OC1(C(=O)Oc2ccc[nH]2)C(NO)C1[Si](C)(C)C + hydrogen atom ([H]), 4.167
- C-Si: CCOC1(C(=O)Oc2ccc[nH]2)C(NO)C1[Si](C)C + methyl radical ([CH3]), 4.013
- C-C: methyl radical ([CH3]) + [CH2]OC1(C(=O)Oc2ccc[nH]2)C(NO)C1[Si](C)(C)C, 3.886
- N-H: CCOC1(C(=O)OC2=CC=C[N]2)C(NO)C1[Si](C)(C)C + hydrogen atom ([H]), 3.875
- C-O: CC[O] + C[Si](C)(C)C1[C](C(=O)Oc2ccc[nH]2)C1NO, 3.830
- N-H: CCOC1(C(=O)Oc2ccc[nH]2)C([N]O)C1[Si](C)(C)C + hydrogen atom ([H]), 3.560
- C-N: CCOC1(C(=O)Oc2ccc[nH]2)[CH]C1[Si](C)(C)C + [NH]O, 3.439
- O-H: CCOC1(C(=O)Oc2ccc[nH]2)C(N[O])C1[Si](C)(C)C + hydrogen atom ([H]), 3.332
- N-O: CCOC1(C(=O)Oc2ccc[nH]2)C([NH])C1[Si](C)(C)C + hydroxyl radical ([OH]), 2.522
- C-O: CCOC1([C]=O)C(NO)C1[Si](C)(C)C + [O]c1ccc[nH]1, 2.423

## N#Cc1ccc(COCc2cccs2)cc1

- C-C: [C]#N + [c]1ccc(COCc2cccs2)cc1, 5.806
- C-H: N#Cc1ccc(COCc2cc[c]s2)cc1 + hydrogen atom ([H]), 5.096
- C-H: N#Cc1ccc(COCc2[c]ccs2)cc1 + hydrogen atom ([H]), 5.014
- C-H: N#Cc1ccc(COCc2c[c]cs2)cc1 + hydrogen atom ([H]), 5.012
- C-H: N#Cc1[c]cc(COCc2cccs2)cc1 + hydrogen atom ([H]), 4.958
- C-H: N#Cc1c[c]c(COCc2cccs2)cc1 + hydrogen atom ([H]), 4.927
- C-C: [CH2]OCc1ccc(C#N)cc1 + [c]1cccs1, 4.592
- C-C: N#Cc1cc[c]cc1 + [CH2]OCc1cccs1, 4.387
- C-H: N#Cc1ccc(CO[CH]c2cccs2)cc1 + hydrogen atom ([H]), 3.649
- C-H: N#Cc1ccc([CH]OCc2cccs2)cc1 + hydrogen atom ([H]), 3.580
- C-O: [CH2]c1ccc(C#N)cc1 + [O]Cc1cccs1, 3.229
- C-O: N#Cc1ccc(C[O])cc1 + [CH2]c1cccs1, 3.107

## Sc1ccncc1S

- C-H: Sc1[c]cncc1S + hydrogen atom ([H]), 4.918
- C-H: Sc1c[c]ncc1S + hydrogen atom ([H]), 4.680
- C-H: Sc1[c]nccc1S + hydrogen atom ([H]), 4.648
- C-S: sulfanyl radical ([SH]) + Sc1[c]ccnc1, 3.859
- C-S: Sc1[c]cncc1 + sulfanyl radical ([SH]), 3.850
- S-H: [S]c1ccncc1S + hydrogen atom ([H]), 3.542
- S-H: [S]c1cnccc1S + hydrogen atom ([H]), 3.392

## C=CCOC=CP(C)C

- C-H: [CH]=CCOC=CP(C)C + hydrogen atom ([H]), 4.836
- C-H: C=[C]COC=CP(C)C + hydrogen atom ([H]), 4.758
- C-H: C=CCO[C]=CP(C)C + hydrogen atom ([H]), 4.754
- C-H: C=CCOC=[C]P(C)C + hydrogen atom ([H]), 4.438
- C-O: C=CC[O] + [CH]=CP(C)C, 4.396
- C-C: vinyl radical ([CH]=C) + [CH2]OC=CP(C)C, 4.287
- C-H: [CH2]P(C)C=COCC=C + hydrogen atom ([H]), 4.255
- C-P: [CH]=COCC=C + C[P]C, 3.794
- C-H: C=C[CH]OC=CP(C)C + hydrogen atom ([H]), 3.588
- C-P: C=CCOC=C[P]C + methyl radical ([CH3]), 3.065
- C-O: allyl radical ([CH2]C=C) + CP(C)C=C[O], 1.982

## C#CCNS(=O)(=O)CS(C)(=O)=O

- C-H: [C]#CCNS(=O)(=O)CS(C)(=O)=O + hydrogen atom ([H]), 5.713
- C-C: [C]#C + [CH2]NS(=O)(=O)CS(C)(=O)=O, 5.070
- N-H: C#CC[N]S(=O)(=O)CS(C)(=O)=O + hydrogen atom ([H]), 4.587
- C-H: C#CCNS(=O)(=O)CS([CH2])(=O)=O + hydrogen atom ([H]), 4.450
- C-H: C#CCNS(=O)(=O)[CH]S(C)(=O)=O + hydrogen atom ([H]), 4.365
- C-H: C#C[CH]NS(=O)(=O)CS(C)(=O)=O + hydrogen atom ([H]), 3.627
- N-S: C#CC[NH] + CS(=O)(=O)C[S](=O)=O, 3.394
- C-N: C#C[CH2] + CS(=O)(=O)CS([NH])(=O)=O, 3.389
- C-S: C#CCN[S](=O)=O + [CH2]S(C)(=O)=O, 3.216
- C-S: C#CCNS(=O)(=O)C[S](=O)=O + methyl radical ([CH3]), 3.175
- C-S: C#CCNS([CH2])(=O)=O + C[S](=O)=O, 3.068

## CCCC(O)CS(C)(=O)=O

- O-H: CCCC([O])CS(C)(=O)=O + hydrogen atom ([H]), 4.681
- C-H: [CH2]S(=O)(=O)CC(O)CCC + hydrogen atom ([H]), 4.523
- C-H: [CH2]CCC(O)CS(C)(=O)=O + hydrogen atom ([H]), 4.384
- C-H: CCCC(O)[CH]S(C)(=O)=O + hydrogen atom ([H]), 4.364
- C-H: CC[CH]C(O)CS(C)(=O)=O + hydrogen atom ([H]), 4.328
- C-H: C[CH]CC(O)CS(C)(=O)=O + hydrogen atom ([H]), 4.262
- C-O: CCC[CH]CS(C)(=O)=O + hydroxyl radical ([OH]), 4.135
- C-C: CCC[CH]O + [CH2]S(C)(=O)=O, 3.959
- C-H: CCC[C](O)CS(C)(=O)=O + hydrogen atom ([H]), 3.936
- C-C: ethyl radical ([CH2]C) + [CH2]C(O)CS(C)(=O)=O, 3.881
- C-C: methyl radical ([CH3]) + [CH2]CC(O)CS(C)(=O)=O, 3.840
- C-C: [CH2]CC + CS(=O)(=O)C[CH]O, 3.617
- C-S: [CH2]C(O)CCC + C[S](=O)=O, 3.206
- C-S: CCCC(O)C[S](=O)=O + methyl radical ([CH3]), 3.101